# Bond strengths (computed, gas phase, 298.15 K, machine-learned potential, ±0.6 kcal/mol)

## CC(=O)Oc1ccc2cc(OC(C)=O)oc2c1

bond	radicals formed	bond dissociation enthalpy (kcal/mol)
C-C	[CH3] + CC(=O)Oc1cc2ccc(O[C]=O)cc2o1	93.7
C-O	C[C]=O + CC(=O)Oc1cc2ccc([O])cc2o1	71.7
C-O	CC([O])=O + CC(=O)Oc1cc2cc[c]cc2o1	99.7
C-O	CC(=O)Oc1ccc2c[c]oc2c1 + CC([O])=O	106.9
C-O	CC(=O)Oc1ccc2cc([O])oc2c1 + C[C]=O	55.1
C-C	CC(=O)Oc1ccc2cc(O[C]=O)oc2c1 + [CH3]	95.6
C-H	[CH2]C(=O)Oc1ccc2cc(OC(C)=O)oc2c1 + [H]	98.6
C-H	CC(=O)Oc1[c]cc2cc(OC(C)=O)oc2c1 + [H]	114.4
C-H	CC(=O)Oc1c[c]c2cc(OC(C)=O)oc2c1 + [H]	113.9
C-H	CC(=O)Oc1ccc2[c]c(OC(C)=O)oc2c1 + [H]	121.1
C-H	[CH2]C(=O)Oc1cc2ccc(OC(C)=O)cc2o1 + [H]	98.0
C-H	CC(=O)Oc1[c]c2oc(OC(C)=O)cc2cc1 + [H]	115.6

## N#CC(CCc1ccccc1)c1ccc(N)cc1

bond	radicals formed	bond dissociation enthalpy (kcal/mol)
C-C	[C]#N + Nc1ccc([CH]CCc2ccccc2)cc1	108.9
C-C	N#C[CH]c1ccc(N)cc1 + [CH2]Cc1ccccc1	71.5
C-C	[CH2]C(C#N)c1ccc(N)cc1 + [CH2]c1ccccc1	81.0
C-C	[CH2]CC(C#N)c1ccc(N)cc1 + [c]1ccccc1	104.3
C-C	N#C[CH]CCc1ccccc1 + Nc1cc[c]cc1	96.4
C-N	N#CC(CCc1ccccc1)c1cc[c]cc1 + [NH2]	104.4
C-H	N#C[C](CCc1ccccc1)c1ccc(N)cc1 + [H]	79.4
C-H	N#CC([CH]Cc1ccccc1)c1ccc(N)cc1 + [H]	100.5
C-H	N#CC(C[CH]c1ccccc1)c1ccc(N)cc1 + [H]	88.8
C-H	N#CC(CCc1[c]cccc1)c1ccc(N)cc1 + [H]	112.4
C-H	N#CC(CCc1c[c]ccc1)c1ccc(N)cc1 + [H]	112.4
C-H	N#CC(CCc1cc[c]cc1)c1ccc(N)cc1 + [H]	112.9
C-H	N#CC(CCc1ccccc1)c1[c]cc(N)cc1 + [H]	112.6
C-H	N#CC(CCc1ccccc1)c1c[c]c(N)cc1 + [H]	113.3
N-H	N#CC(CCc1ccccc1)c1ccc([NH])cc1 + [H]	91.0

## O=C(O)c1csc(C(=O)O)n1

bond	radicals formed	bond dissociation enthalpy (kcal/mol)
C-O	O=[C]c1csc(C(=O)O)n1 + [OH]	110.0
C-C	O=[C]O + O=C(O)c1n[c]cs1	106.8
C-C	O=C(O)c1cs[c]n1 + O=[C]O	103.8
C-O	O=[C]c1nc(C(=O)O)cs1 + [OH]	109.8
O-H	[O]C(=O)c1csc(C(=O)O)n1 + [H]	111.0
C-H	O=C(O)c1[c]sc(C(=O)O)n1 + [H]	120.2
O-H	[O]C(=O)c1nc(C(=O)O)cs1 + [H]	112.6

## c1cc2c(nn1)OCN2

bond	radicals formed	bond dissociation enthalpy (kcal/mol)
C-H	[c]1cc2c(nn1)OCN2 + [H]	108.4
C-H	[c]1cnnc2c1NCO2 + [H]	112.9
C-H	[CH]1Nc2ccnnc2O1 + [H]	89.5
N-H	c1cc2c(nn1)OC[N]2 + [H]	80.4

## C(C=CC1CO1)=CCc1ccccc1

bond	radicals formed	bond dissociation enthalpy (kcal/mol)
C-C	[CH]=CCc1ccccc1 + [CH]=CC1CO1	118.5
C-C	[CH]=CC=CCc1ccccc1 + [CH]1CO1	109.2
C-C	[CH]=CC=CC1CO1 + [CH2]c1ccccc1	90.6
C-C	[CH2]C=CC=CC1CO1 + [c]1ccccc1	83.9
C-H	[C](=CCc1ccccc1)C=CC1CO1 + [H]	101.9
C-H	[C](=CC1CO1)C=CCc1ccccc1 + [H]	103.2
C-H	[C](=CC=CCc1ccccc1)C1CO1 + [H]	110.6
C-H	C(C=C[C]1CO1)=CCc1ccccc1 + [H]	88.4
C-H	[CH]1OC1C=CC=CCc1ccccc1 + [H]	103.5
C-H	[C](=CC=CC1CO1)Cc1ccccc1 + [H]	109.5
C-H	[CH](C=CC=CC1CO1)c1ccccc1 + [H]	77.8
C-H	[c]1ccccc1CC=CC=CC1CO1 + [H]	112.8
C-H	[c]1cccc(CC=CC=CC2CO2)c1 + [H]	112.5
C-H	[c]1ccc(CC=CC=CC2CO2)cc1 + [H]	112.9

## CC(C)(C)N1CCC(C(F)(F)F)C1

bond	radicals formed	bond dissociation enthalpy (kcal/mol)
C-C	[CH3] + C[C](C)N1CCC(C(F)(F)F)C1	81.1
C-N	C[C](C)C + FC(F)(F)C1CC[N]C1	75.6
C-C	CC(C)(C)N1C[CH]CC1 + F[C](F)F	99.4
C-F	CC(C)(C)N1CCC([C](F)F)C1 + [F]	128.0
C-H	[CH2]C(C)(C)N1CCC(C(F)(F)F)C1 + [H]	101.9
C-H	CC(C)(C)N1[CH]CC(C(F)(F)F)C1 + [H]	90.2
C-H	CC(C)(C)N1C[CH]C(C(F)(F)F)C1 + [H]	98.7
C-H	CC(C)(C)N1CC[C](C(F)(F)F)C1 + [H]	98.7
C-H	CC(C)(C)N1[CH]C(C(F)(F)F)CC1 + [H]	88.7

## COC(=O)CCc1cccc(C(C)C)c1

bond	radicals formed	bond dissociation enthalpy (kcal/mol)
C-O	[CH3] + CC(C)c1cccc(CCC([O])=O)c1	87.9
C-O	C[O] + CC(C)c1cccc(CC[C]=O)c1	100.8
C-C	CO[C]=O + [CH2]Cc1cccc(C(C)C)c1	95.1
C-C	[CH2]C(=O)OC + [CH2]c1cccc(C(C)C)c1	74.8
C-C	[CH2]CC(=O)OC + CC(C)c1c[c]ccc1	103.5
C-C	COC(=O)CCc1c[c]ccc1 + C[CH]C	101.1
C-C	C[CH]c1cccc(CCC(=O)OC)c1 + [CH3]	77.1
C-H	[CH2]OC(=O)CCc1cccc(C(C)C)c1 + [H]	99.5
C-H	COC(=O)[CH]Cc1cccc(C(C)C)c1 + [H]	94.7
C-H	COC(=O)C[CH]c1cccc(C(C)C)c1 + [H]	88.9
C-H	COC(=O)CCc1[c]ccc(C(C)C)c1 + [H]	112.6
C-H	COC(=O)CCc1c[c]cc(C(C)C)c1 + [H]	112.3
C-H	COC(=O)CCc1cc[c]c(C(C)C)c1 + [H]	112.5
C-H	COC(=O)CCc1cccc([C](C)C)c1 + [H]	87.3
C-H	[CH2]C(C)c1cccc(CCC(=O)OC)c1 + [H]	102.0
C-H	COC(=O)CCc1[c]c(C(C)C)ccc1 + [H]	112.5

## C=C(C)C1=CC1C1CCC1

bond	radicals formed	bond dissociation enthalpy (kcal/mol)
C-C	C=[C]C1=CC1C1CCC1 + [CH3]	90.8
C-C	C=[C]C + [C]1=CC1C1CCC1	112.9
C-C	C=C(C)C1=C[CH]1 + [CH]1CCC1	90.2
C-H	[CH]=C(C)C1=CC1C1CCC1 + [H]	113.3
C-H	[CH2]C(=C)C1=CC1C1CCC1 + [H]	90.0
C-H	C=C(C)C1=[C]C1C1CCC1 + [H]	107.4
C-H	C=C(C)C1=C[C]1C1CCC1 + [H]	97.2
C-H	C=C(C)C1=CC1[C]1CCC1 + [H]	95.3
C-H	C=C(C)C1=CC1C1[CH]CC1 + [H]	100.2
C-H	C=C(C)C1=CC1C1C[CH]C1 + [H]	100.0